Bond lengths and angles (calculated, gas phase, atoms numbered as in the SMILES, hydrogens last)

C=Cc1ccc2c(c1F)[C@H](/C=N\O)C[C@@H]([N+](=O)[O-])C2

bond: length (Å)
- C1=C2: 1.336
- C2-C3: 1.467
- C3:C4: 1.401
- C4:C5: 1.382
- C5:C6: 1.398
- C6:C7: 1.395
- C7:C8: 1.392
- C8-F9: 1.348
- C7-C10: 1.510
- C10-C11: 1.509
- C11=N12: 1.276
- N12-O13: 1.402
- C10-C14: 1.534
- C14-C15: 1.517
- C15-N16: 1.501
- N16=O17: 1.221
- N16-O18: 1.222
- C15-C19: 1.518
- C8:C3: 1.388
- C19-C6: 1.508

angle: value (degrees)
- C1-C2-C3: 125.2
- C2-C3-C4: 123.7
- C2-C3-C8: 120.2
- C4-C3-C8: 116.0
- C3-C4-C5: 121.2
- C4-C5-C6: 121.2
- C5-C6-C7: 119.2
- C5-C6-C19: 119.4
- C7-C6-C19: 121.3
- C6-C7-C8: 117.8
- C6-C7-C10: 122.9
- C8-C7-C10: 119.3
- C7-C8-F9: 116.9
- C7-C8-C3: 124.6

C=Cc1ccc2c(ccc3cnncc32)c1C#Cc1cc[nH]n1

bond: length (Å)
- C1=C2: 1.337
- C2-C3: 1.467
- C3:C4: 1.411
- C4:C5: 1.371
- C5:C6: 1.411
- C6:C7: 1.411
- C7:C8: 1.433
- C8:C9: 1.358
- C9:C10: 1.425
- C10:C11: 1.413
- C11:N12: 1.313
- N12:N13: 1.356
- N13:C14: 1.315
- C14:C15: 1.415
- C7:C16: 1.427
- C16-C17: 1.426
- C17#C18: 1.211
- C18-C19: 1.420
- C19:C20: 1.415
- C20:C21: 1.373
- C21:N22: 1.352
- N22:N23: 1.338
- C16:C3: 1.395
- N23:C19: 1.338
- C15:C6: 1.441
- C15:C10: 1.396

angle: value (degrees)
- C1-C2-C3: 125.4
- C2-C3-C4: 121.3
- C2-C3-C16: 120.3
- C4-C3-C16: 118.5
- C3-C4-C5: 121.6
- C4-C5-C6: 120.8
- C5-C6-C7: 118.9
- C5-C6-C15: 122.6
- C7-C6-C15: 118.5
- C6-C7-C8: 119.8
- C6-C7-C16: 119.5
- C8-C7-C16: 120.7
- C7-C8-C9: 121.2
- C8-C9-C10: 119.9

C=Cc1ccc2cc(B(O)O)c(O)c(N)c2n1

bond: length (Å)
- C1=C2: 1.335
- C2-C3: 1.471
- C3:C4: 1.421
- C4:C5: 1.366
- C5:C6: 1.413
- C6:C7: 1.405
- C7:C8: 1.388
- C8-B9: 1.559
- B9-O10: 1.362
- B9-O11: 1.372
- C8:C12: 1.418
- C12-O13: 1.361
- C12:C14: 1.388
- C14-N15: 1.377
- C14:C16: 1.417
- C16:N17: 1.359
- N17:C3: 1.319
- C16:C6: 1.419

angle: value (degrees)
- C1-C2-C3: 124.3
- C2-C3-C4: 118.7
- C2-C3-N17: 118.7
- C4-C3-N17: 122.6
- C3-C4-C5: 119.4
- C4-C5-C6: 119.5
- C5-C6-C7: 123.5
- C5-C6-C16: 117.0
- C7-C6-C16: 119.4
- C6-C7-C8: 121.6
- C7-C8-B9: 120.0
- C7-C8-C12: 118.2
- B9-C8-C12: 121.8
- C8-B9-O10: 125.0

C=Cc1ccc2cc(N(C)C/N=N/c3ccccc3)ccc2c1

bond: length (Å)
- C1=C2: 1.337
- C2-C3: 1.465
- C3:C4: 1.421
- C4:C5: 1.368
- C5:C6: 1.420
- C6:C7: 1.413
- C7:C8: 1.383
- C8-N9: 1.399
- N9-C10: 1.450
- N9-C11: 1.436
- C11-N12: 1.473
- N12=N13: 1.245
- N13-C14: 1.430
- C14:C15: 1.390
- C15:C16: 1.391
- C16:C17: 1.389
- C17:C18: 1.395
- C18:C19: 1.386
- C8:C20: 1.425
- C20:C21: 1.367
- C21:C22: 1.415
- C22:C23: 1.413
- C23:C3: 1.378
- C22:C6: 1.414
- C19:C14: 1.395

angle: value (degrees)
- C1-C2-C3: 126.8
- C2-C3-C4: 122.4
- C2-C3-C23: 119.3
- C4-C3-C23: 118.3
- C3-C4-C5: 121.1
- C4-C5-C6: 121.1
- C5-C6-C7: 121.8
- C5-C6-C22: 118.2
- C7-C6-C22: 120.0
- C6-C7-C8: 121.3
- C7-C8-N9: 121.7
- C7-C8-C20: 118.2
- N9-C8-C20: 120.1
- C8-N9-C10: 117.1